Computed bonds broken and formed (isolated molecules, 298.15 K, bond dissociation enthalpies in kJ/mol, ±2 kJ/mol)

CC(C)(C)c1ccc(Cl)cc1 + bromine, BrBr → CC(C)(C)Br + Clc1ccc(Br)cc1: ΔH -35 kJ/mol
  broken: C-C in CC(C)(C)c1ccc(Cl)cc1 414, Br-Br in bromine, BrBr 192
  formed: C-Br in CC(C)(C)Br 297, C-Br in Clc1ccc(Br)cc1 344